Reaction enthalpies from bond strengths, calculated (gas phase, 298.15 K, bond dissociation enthalpies in kcal/mol, ±0.6 kcal/mol)

CC(=O)c1nncnc1CC(O)F + C (methane) → CCC(O)F + CC(=O)c1cncnn1: ΔH 8.2 kcal/mol
  broken: C-C in CC(=O)c1nncnc1CC(O)F 102.9, C-H in C (methane) 104.7
  formed: C-C in CCC(O)F 91.9, C-H in CC(=O)c1cncnn1 107.5